## Geometry, calculated (gas phase, Å, at the energy minimum)

16
C5H9NO
C -0.6182 2.4752 -0.6078
C 0.2648 -1.5549 0.6926
H 1.9373 -1.7809 1.9896
H 1.9796 -0.5543 -0.5258
C -0.5218 1.3086 0.0259
H -1.1611 2.5637 -1.5399
O 2.4675 -0.8227 0.2690
H 0.0322 1.2401 0.9555
H -1.5709 0.2056 -1.4563
H -1.9588 -0.2550 0.2066
H -0.1600 3.3703 -0.2137
C 1.5445 -1.4217 1.0511
H -0.4549 -2.0216 1.3558
C -1.1435 0.0406 -0.4675
N -0.1373 -1.0266 -0.5743
H -0.4996 -1.7663 -1.1608

Structure: C=CCN/C=C\O

28
C8H14F2NO2P
H 2.6977 -0.4973 -0.1363
H 0.5138 -3.6411 0.6068
H 0.3031 2.7608 -1.6989
H -0.3745 1.1224 1.7810
P 1.2882 -2.1594 -1.1994
O -1.2826 2.4471 3.5074
C 2.4370 -1.5291 0.0814
H -1.7586 3.1316 3.9815
C 0.3599 2.2650 -0.7241
C -1.0257 2.1828 -0.0869
C -0.2685 -1.2232 -0.7235
H 2.0073 -1.5951 1.0797
H -0.3765 0.0727 -2.3853
C 0.8250 -3.7593 -0.4303
H -1.6092 3.0830 -0.2689
C -1.6145 0.9577 -0.8130
N -1.4965 2.8029 2.1663
H -2.2436 0.3564 -0.1617
O 0.7649 0.9124 -0.8807
C -0.3765 0.1778 -1.2966
H 1.1035 2.7654 -0.1090
C -0.9272 1.9726 1.3875
H 3.3408 -2.1367 0.0391
F -1.3365 -1.9302 -1.2180
H 1.6959 -4.4128 -0.4693
F -0.4556 -1.1749 0.6328
H 0.0235 -4.2250 -0.9987
H -2.2145 1.2737 -1.6628

Structure: CP(C)C(F)(F)[C@H]1C[C@@H](/C=N/O)CO1

30
C10H20
C 0.0590 -0.9824 0.5083
H -0.4609 -4.0178 -2.3625
H -1.5168 -3.2321 0.4035
H -0.7487 -0.9459 1.2479
C 1.5818 2.5089 1.2320
H -1.2860 -1.2954 -1.1520
C -1.2259 -4.0011 -1.5856
H 1.3084 0.3981 -0.5462
C 0.4410 3.3695 0.7020
H -2.1206 -3.5474 -2.0131
C -0.1520 2.7576 -0.5616
C 0.5203 0.4425 0.2171
H 1.9477 0.4638 1.8328
H -1.0063 0.9021 -1.2475
H 0.1324 -3.7010 0.0566
H 0.7885 4.3851 0.5065
H 0.3566 1.0718 2.2597
H -0.9880 3.3600 -0.9210
H 2.3962 2.5050 0.5009
C 1.1185 1.0766 1.4718
C -0.6076 1.3212 -0.3226
H -1.4637 -5.0324 -1.3282
C -0.4078 -1.7706 -0.7080
H -1.4267 1.3180 0.4061
H 0.6057 2.7655 -1.3511
H 0.3740 -1.7525 -1.4743
H 1.9853 2.9339 2.1525
H -0.3391 3.4410 1.4664
C -0.7479 -3.2162 -0.3730
H 0.8826 -1.5259 0.9825

Structure: CCCCC1CCCCC1

34
C10H18O5S
C -0.8024 -2.7028 -1.4297
H 0.8866 -0.5580 -2.4250
C 0.8857 2.7494 2.9362
C -1.8966 0.8931 0.4031
H 1.4649 -1.0528 2.0838
C 1.4391 -1.1773 -0.0950
O 1.3285 1.8169 0.5465
H 2.1373 -0.3479 -0.2112
C 1.5723 -1.7929 1.2910
H 0.7751 3.6222 2.2992
H -2.3513 1.1118 1.3670
S -1.4572 -2.0714 -3.0180
O -0.9075 -1.7633 -0.3988
O 0.1132 1.6594 2.4118
H -1.4127 -3.5548 -1.1450
C 0.0337 -0.6719 -0.4499
H 1.7256 -1.9147 -0.8464
H 1.9346 2.4718 2.9919
H -0.6885 -0.4401 1.5035
O -1.8329 2.1216 -0.2828
C 0.4180 1.3071 1.1654
H -1.2390 2.0150 -1.0406
H 0.8197 -2.5648 1.4465
H 0.9084 1.5666 -1.2009
C 0.0677 -0.0704 -1.8850
H -2.0729 0.0875 -2.1441
H 0.4836 2.9376 3.9242
C -0.5264 0.2404 0.6660
H 0.2271 -3.0312 -1.5712
H 2.5542 -2.2487 1.4051
H -2.5276 0.1614 -0.1059
C -1.2096 -0.3173 -2.6666
O 0.2724 1.3331 -1.8974
H -1.1227 0.1856 -3.6276

Structure: CC[C@]1([C@H](CO)C(=O)OC)OCSC[C@H]1O

34
C10H18O5S
H 0.5150 1.9492 -3.6521
H -0.5772 2.2428 1.3985
H 2.2289 2.4419 -3.5286
C 0.0949 -2.2903 1.9705
H 1.8125 -2.2311 -0.4028
H -2.4334 -2.1721 0.5593
C -0.1668 -0.4302 0.4355
C 1.3074 -1.7221 -1.2222
O 0.9352 1.4887 2.6020
C -0.1021 -1.2991 -0.8250
H -3.3380 -1.1690 1.6865
O 0.5642 -1.0373 1.5265
H -0.7209 -2.1851 -0.6849
H -2.0119 1.0884 -0.5455
H -0.5823 -0.7468 -1.6331
H 0.8139 -2.6487 2.7019
C 0.6447 0.8806 0.2380
C -1.6298 -0.1865 0.8875
C 1.2630 2.4433 -3.0385
O 1.4564 1.7172 -1.8144
C -2.3360 -1.4471 1.3662
H 1.2661 -2.4042 -2.0700
C 0.4694 1.9281 1.3499
H 1.0557 2.8094 1.0847
H 0.7730 0.5403 2.6558
H 0.0397 -2.9983 1.1426
H 1.6919 0.5818 0.2322
H -1.6023 0.5037 1.7365
O -2.4373 0.3109 -0.1546
H 1.9202 -0.8709 -1.5134
C 0.3631 1.5885 -1.0629
S -1.5055 -2.1846 2.7845
H 0.9385 3.4575 -2.8233
O -0.7101 2.0512 -1.3873

Structure: CC[C@]1([C@H](CO)C(=O)OC)OCSC[C@@H]1O

34
C11H13BN2O4S3
H 0.5448 -5.1598 -1.3073
C -1.2750 -0.9495 1.5857
H 2.9944 -1.2676 -0.0648
S -0.9464 3.0644 2.0562
C -0.7706 1.3929 1.5516
H 2.6237 -1.3157 -3.0645
O -0.0762 -4.6271 -0.7950
H 2.9773 0.5130 0.0149
C -0.2963 -2.5883 0.2903
H -3.1731 2.5300 2.8306
C -1.4964 0.3601 2.0781
S 1.0228 2.5394 -0.2146
C 0.1865 1.1503 0.4970
H -1.1323 3.2422 -1.0306
O 1.6231 -3.1885 -1.0249
C 0.5338 -3.4399 -0.5789
C -0.1923 2.9479 -1.4918
B 0.9260 -0.6599 -2.3293
H -2.2374 0.4916 2.8497
H -2.4408 3.9358 3.6239
H -0.3383 2.0961 -2.1507
H -1.9556 2.3051 4.1174
H 0.2173 3.7861 -2.0510
H -0.6118 -0.8402 -3.4870
S -1.4794 -3.3311 1.2569
C -0.2946 -1.2170 0.5749
C 0.4319 -0.1166 0.0127
N -1.9675 -2.0062 2.0382
C 2.7586 -0.3520 -0.6094
H 3.4059 -0.2860 -1.4821
O -0.4193 -0.5540 -2.5933
C -2.2604 2.9220 3.2747
N 1.3662 -0.3273 -1.0248
O 1.7515 -1.0503 -3.3529

Structure: CSc1cc2nsc(C(=O)O)c2c(N(C)B(O)O)c1SC